## Conformers, computed (gas phase, atoms numbered as in the SMILES, hydrogens last, machine-learned potential, ±0.004 eV)

### C#C/N=C/C=C\CCO

conformer	shape	energy above the lowest (eV)
1	N3-C4-C5-C6 27°; C5-C6-C7-C8 -98°; C6-C7-C8-O9 58°; C7-C8-O9-H18 32°; hydrogen bond O9-H···N3 2.03 Å	0.000
2	N3-C4-C5-C6 179°; C5-C6-C7-C8 -121°; C6-C7-C8-O9 -62°; C7-C8-O9-H18 176°	0.016
3	N3-C4-C5-C6 179°; C5-C6-C7-C8 -108°; C6-C7-C8-O9 -175°; C7-C8-O9-H18 -178°	0.027
4	N3-C4-C5-C6 179°; C5-C6-C7-C8 -101°; C6-C7-C8-O9 -60°; C7-C8-O9-H18 76°	0.038

18
C#C/N=C/C=C\CCO conformer 1, 0.000 eV
C -2.27 3.00 -1.12
C -1.60 2.15 -0.60
N -0.88 1.13 -0.10
C -0.33 1.27 1.06
C 0.49 0.25 1.69
C 1.21 -0.70 1.07
C 1.34 -0.94 -0.40
C 0.40 -2.04 -0.89
O -0.96 -1.77 -0.63
H -2.86 3.76 -1.58
H -0.48 2.19 1.62
H 0.56 0.33 2.77
H 1.77 -1.38 1.71
H 1.13 -0.03 -0.95
H 2.36 -1.25 -0.62
H 0.57 -2.18 -1.97
H 0.64 -2.99 -0.40
H -1.08 -0.81 -0.67

18
C#C/N=C/C=C\CCO conformer 2, 0.016 eV
C 1.21 -3.88 2.56
C 0.40 -3.12 2.07
N -0.58 -2.34 1.59
C -0.26 -1.42 0.74
C -1.29 -0.55 0.21
C -1.09 0.44 -0.67
C 0.21 0.87 -1.27
C 0.53 2.32 -0.94
O -0.49 3.12 -1.52
H 1.93 -4.54 2.98
H 0.77 -1.30 0.41
H -2.29 -0.75 0.58
H -1.95 1.03 -0.97
H 1.04 0.25 -0.94
H 0.15 0.79 -2.35
H 1.50 2.58 -1.36
H 0.56 2.46 0.14
H -0.34 4.04 -1.27

18
C#C/N=C/C=C\CCO conformer 3, 0.027 eV
C -1.36 -1.42 -4.22
C -0.75 -1.61 -3.19
N -0.04 -1.91 -2.10
C -0.16 -1.16 -1.06
C 0.60 -1.45 0.13
C 0.57 -0.73 1.27
C -0.24 0.50 1.53
C 0.65 1.73 1.59
O -0.17 2.83 1.95
H -1.89 -1.25 -5.12
H -0.84 -0.30 -1.07
H 1.25 -2.32 0.06
H 1.21 -1.06 2.08
H -1.01 0.66 0.78
H -0.74 0.41 2.50
H 1.11 1.89 0.61
H 1.45 1.58 2.32
H 0.37 3.62 1.96

18
C#C/N=C/C=C\CCO conformer 4, 0.038 eV
C 1.28 -2.14 -3.90
C 1.23 -1.18 -3.17
N 1.20 -0.05 -2.45
C 0.84 -0.12 -1.22
C 0.80 1.09 -0.42
C 0.42 1.14 0.87
C -0.07 0.00 1.71
C -1.60 0.00 1.84
O -2.09 1.18 2.45
H 1.32 -2.99 -4.54
H 0.56 -1.07 -0.77
H 1.11 1.99 -0.92
H 0.43 2.11 1.35
H 0.24 -0.96 1.31
H 0.35 0.09 2.71
H -1.91 -0.82 2.49
H -2.05 -0.16 0.86
H -2.06 1.89 1.80

### C#C/N=C\C=C/CCO

conformer	shape	energy above the lowest (eV)
1	N3-C4-C5-C6 179°; C5-C6-C7-C8 98°; C6-C7-C8-O9 -66°; C7-C8-O9-H18 64°	0.000
2	N3-C4-C5-C6 179°; C5-C6-C7-C8 -120°; C6-C7-C8-O9 -62°; C7-C8-O9-H18 176°	0.036
3	N3-C4-C5-C6 -177°; C5-C6-C7-C8 -94°; C6-C7-C8-O9 69°; C7-C8-O9-H18 -175°	0.041
4	N3-C4-C5-C6 -180°; C5-C6-C7-C8 -107°; C6-C7-C8-O9 -175°; C7-C8-O9-H18 -178°	0.050
5	N3-C4-C5-C6 -180°; C5-C6-C7-C8 -110°; C6-C7-C8-O9 -172°; C7-C8-O9-H18 -68°	0.060

18
C#C/N=C\C=C/CCO conformer 1, 0.000 eV
C 0.74 -3.21 -2.78
C 0.27 -2.86 -1.72
N -0.25 -2.61 -0.51
C -0.43 -1.39 -0.12
C -0.11 -0.20 -0.89
C -0.33 1.06 -0.47
C -0.89 1.48 0.85
C 0.24 1.87 1.81
O 1.05 0.76 2.15
H 1.15 -3.52 -3.71
H -0.85 -1.27 0.87
H 0.33 -0.37 -1.87
H -0.03 1.86 -1.13
H -1.48 0.70 1.31
H -1.53 2.35 0.71
H 0.84 2.68 1.39
H -0.19 2.22 2.75
H 1.48 0.45 1.35

18
C#C/N=C\C=C/CCO conformer 2, 0.036 eV
C -4.52 0.35 -0.11
C -3.48 0.87 -0.44
N -2.40 1.53 -0.89
C -1.22 1.17 -0.51
C -0.91 0.07 0.39
C 0.34 -0.29 0.75
C 1.63 0.33 0.32
C 2.52 -0.67 -0.40
O 2.82 -1.71 0.51
H -5.44 -0.10 0.19
H -0.41 1.76 -0.92
H -1.75 -0.48 0.77
H 0.44 -1.13 1.42
H 2.17 0.68 1.20
H 1.47 1.19 -0.33
H 2.00 -1.06 -1.28
H 3.43 -0.17 -0.73
H 3.32 -2.38 0.06

18
C#C/N=C\C=C/CCO conformer 3, 0.041 eV
C 4.23 0.22 1.09
C 3.38 0.14 0.23
N 2.54 0.07 -0.81
C 1.28 -0.16 -0.62
C 0.65 -0.36 0.67
C -0.65 -0.64 0.84
C -1.68 -0.82 -0.25
C -2.44 0.46 -0.54
O -1.53 1.36 -1.15
H 4.98 0.30 1.84
H 0.67 -0.18 -1.51
H 1.28 -0.25 1.54
H -1.02 -0.73 1.85
H -2.39 -1.58 0.06
H -1.22 -1.17 -1.17
H -3.27 0.24 -1.21
H -2.84 0.88 0.39
H -1.96 2.21 -1.27

18
C#C/N=C\C=C/CCO conformer 4, 0.050 eV
C 0.76 0.52 -4.45
C -0.05 0.39 -3.56
N -1.04 0.27 -2.67
C -0.77 -0.03 -1.44
C 0.55 -0.27 -0.89
C 0.79 -0.58 0.39
C -0.21 -0.75 1.49
C -0.16 0.42 2.46
O -1.05 0.12 3.52
H 1.47 0.64 -5.23
H -1.63 -0.11 -0.79
H 1.38 -0.17 -1.58
H 1.83 -0.71 0.69
H 0.01 -1.66 2.05
H -1.23 -0.85 1.11
H 0.86 0.56 2.82
H -0.46 1.34 1.94
H -1.05 0.86 4.13

### C#C/N=C\C=C\CCO

conformer	shape	energy above the lowest (eV)
1	N3-C4-C5-C6 179°; C5-C6-C7-C8 -108°; C6-C7-C8-O9 66°; C7-C8-O9-H18 -55°	0.000
2	N3-C4-C5-C6 -179°; C5-C6-C7-C8 -122°; C6-C7-C8-O9 -62°; C7-C8-O9-H18 177°	0.008
3	N3-C4-C5-C6 179°; C5-C6-C7-C8 12°; C6-C7-C8-O9 68°; C7-C8-O9-H18 -60°	0.036
4	N3-C4-C5-C6 180°; C5-C6-C7-C8 0°; C6-C7-C8-O9 -180°; C7-C8-O9-H18 -180°	0.039
5	N3-C4-C5-C6 180°; C5-C6-C7-C8 -122°; C6-C7-C8-O9 64°; C7-C8-O9-H18 179°	0.042

18
C#C/N=C\C=C\CCO conformer 1, 0.000 eV
C 2.97 -1.05 -2.64
C 2.97 -0.41 -1.61
N 3.09 0.34 -0.50
C 2.09 0.44 0.30
C 0.78 -0.18 0.15
C -0.19 -0.00 1.06
C -1.56 -0.56 0.95
C -2.58 0.54 0.65
O -2.37 1.12 -0.63
H 2.96 -1.62 -3.53
H 2.25 1.05 1.19
H 0.62 -0.79 -0.73
H 0.02 0.62 1.92
H -1.85 -1.05 1.88
H -1.61 -1.31 0.15
H -2.54 1.30 1.43
H -3.58 0.12 0.63
H -1.47 1.43 -0.67

18
C#C/N=C\C=C\CCO conformer 2, 0.008 eV
C 1.48 -3.79 -1.57
C 1.37 -3.33 -0.46
N 1.30 -2.92 0.82
C 0.71 -1.81 1.10
C 0.08 -0.90 0.16
C -0.49 0.24 0.58
C -1.14 1.24 -0.33
C -0.51 2.61 -0.21
O -0.71 3.06 1.12
H 1.59 -4.19 -2.54
H 0.69 -1.53 2.15
H 0.09 -1.17 -0.89
H -0.48 0.49 1.63
H -2.20 1.34 -0.06
H -1.08 0.90 -1.36
H -0.98 3.29 -0.92
H 0.56 2.55 -0.44
H -0.27 3.91 1.23

18
C#C/N=C\C=C\CCO conformer 3, 0.036 eV
C -0.00 2.70 -2.58
C 0.89 1.94 -2.29
N 1.95 1.14 -2.06
C 1.89 0.27 -1.11
C 0.77 0.04 -0.22
C 0.81 -0.92 0.71
C -0.27 -1.24 1.70
C -1.61 -0.58 1.43
O -2.23 -1.07 0.26
H -0.79 3.37 -2.84
H 2.77 -0.35 -0.98
H -0.10 0.69 -0.34
H 1.71 -1.52 0.78
H -0.41 -2.33 1.72
H 0.08 -0.96 2.70
H -2.29 -0.80 2.24
H -1.49 0.51 1.38
H -1.66 -0.91 -0.49

18
C#C/N=C\C=C\CCO conformer 4, 0.039 eV
C -2.87 0.52 -2.53
C -2.97 0.45 -1.33
N -3.20 0.39 -0.01
C -2.22 0.21 0.80
C -0.82 0.07 0.45
C 0.12 -0.11 1.39
C 1.58 -0.27 1.17
C 2.01 -0.22 -0.28
O 3.42 -0.39 -0.30
H -2.80 0.59 -3.59
H -2.47 0.17 1.86
H -0.57 0.11 -0.61
H -0.21 -0.15 2.43
H 1.91 -1.22 1.60
H 2.12 0.50 1.72
H 1.73 0.74 -0.72
H 1.52 -1.01 -0.85
H 3.72 -0.36 -1.20

### C#C/N=C/C=C\COC

conformer	shape	energy above the lowest (eV)
1	N3-C4-C5-C6 180°; C5-C6-C7-O8 0°; C6-C7-O8-C9 -179°	0.000
2	N3-C4-C5-C6 180°; C5-C6-C7-O8 -122°; C6-C7-O8-C9 73°	0.008
3	N3-C4-C5-C6 -178°; C5-C6-C7-O8 -140°; C6-C7-O8-C9 -178°	0.011
4	N3-C4-C5-C6 178°; C5-C6-C7-O8 -21°; C6-C7-O8-C9 -74°	0.022

18
C#C/N=C/C=C\COC conformer 1, 0.000 eV
C 2.55 -0.21 -3.67
C 1.70 0.38 -3.04
N 0.76 1.12 -2.43
C 0.32 0.72 -1.29
C -0.69 1.53 -0.63
C -1.29 1.30 0.55
C -1.12 0.18 1.53
O -0.16 -0.76 1.13
C -0.05 -1.81 2.07
H 3.29 -0.75 -4.21
H 0.67 -0.19 -0.81
H -0.98 2.41 -1.18
H -2.03 2.02 0.88
H -0.84 0.61 2.50
H -2.09 -0.30 1.68
H 0.27 -1.42 3.04
H -1.00 -2.33 2.19
H 0.70 -2.50 1.70

18
C#C/N=C/C=C\COC conformer 2, 0.008 eV
C -1.62 3.74 -1.88
C -1.72 2.58 -1.54
N -1.93 1.28 -1.25
C -1.14 0.72 -0.40
C -1.33 -0.68 -0.08
C -0.58 -1.39 0.78
C 0.59 -0.90 1.59
O 1.75 -1.66 1.31
C 2.29 -1.36 0.04
H -1.53 4.75 -2.17
H -0.33 1.28 0.07
H -2.15 -1.16 -0.59
H -0.81 -2.44 0.92
H 0.79 0.16 1.43
H 0.39 -1.05 2.65
H 1.59 -1.60 -0.77
H 2.56 -0.30 -0.03
H 3.18 -1.97 -0.08

18
C#C/N=C/C=C\COC conformer 3, 0.011 eV
C 4.65 -0.97 -0.81
C 3.66 -1.15 -0.14
N 2.62 -1.41 0.67
C 1.48 -0.87 0.40
C 0.35 -1.13 1.26
C -0.89 -0.66 1.05
C -1.36 0.17 -0.10
O -2.26 1.14 0.41
C -2.79 1.93 -0.63
H 5.51 -0.82 -1.40
H 1.36 -0.23 -0.48
H 0.55 -1.74 2.12
H -1.67 -0.90 1.77
H -1.88 -0.47 -0.83
H -0.53 0.66 -0.62
H -2.00 2.46 -1.17
H -3.45 2.66 -0.17
H -3.36 1.33 -1.34

18
C#C/N=C/C=C\COC conformer 4, 0.022 eV
C -0.02 -4.26 0.33
C -0.22 -3.24 -0.28
N -0.53 -2.18 -1.04
C -0.05 -1.03 -0.70
C -0.36 0.12 -1.53
C 0.01 1.39 -1.30
C 0.81 1.96 -0.17
O 0.87 1.19 1.00
C -0.35 1.25 1.73
H 0.18 -5.15 0.88
H 0.59 -0.90 0.17
H -0.96 -0.10 -2.41
H -0.29 2.13 -2.04
H 1.85 2.09 -0.50
H 0.43 2.96 0.06
H -0.59 2.28 1.99
H -1.18 0.82 1.17
H -0.19 0.67 2.64